Isomers (computed, gas phase, 298.15 K):

C10H14O3 (±1 kJ/mol)

| isomer | enthalpy above the lowest of these (kJ/mol) |
| --- | --- |
| COC(=O)[C@@H]1CCC=C[C@H]1[C@@H]1CO1 | 2 |
| COC(=O)[C@@H]1CCC=C[C@@H]1[C@@H]1CO1 | 4 |
| COC(=O)[C@@H]1CCC=C[C@H]1[C@H]1CO1 | 0 |
| COC(=O)[C@@H]1CCC=C[C@@H]1[C@H]1CO1 | 3 |

C5H7FN4O (±2 kJ/mol)

| isomer | enthalpy above the lowest of these (kJ/mol) |
| --- | --- |
| CC(=O)NCc1nc(F)n[nH]1 | 0 |
| NNc1cc(NO)cc(F)n1 | 240 |